## Computed torsional profiles (isolated molecules, the rest relaxed at each angle, atoms numbered as in the SMILES, hydrogens last, ±0.1 kcal/mol)

### CC[C@@H](C)C=O

C2-C3-C5-O6 angle (degrees)  torsional energy (kcal/mol)
-150                         1.3
-120                         0.9
-90                          1.2
-60                          1.3
-30                          0.4
0                            0.1
30                           1.7
60                           2.0
90                           0.6
120                          0.1
150                          0.5
180                          1.4

### CC(C)(C)CC=S

C2-C5-C6-S7 angle (degrees)  torsional energy (kcal/mol)
-150                         0.8
-120                         0.0
-90                          0.6
-60                          3.1
-30                          3.1
0                            2.4
30                           3.1
60                           3.1
90                           0.6
120                          0.0
150                          0.8
180                          1.6

### CN(C)[C@@H]1C=N1

C1-N2-C4-C5 angle (degrees)  torsional energy (kcal/mol)
-150                         2.8
-120                         2.4
-90                          2.6
-60                          3.9
-30                          2.3
0                            0.2
30                           0.5
60                           3.1
90                           3.3
120                          1.6
150                          1.2
180                          2.2